# Bonds broken and formed, computed (gas phase, 298.15 K, bond dissociation enthalpies in kJ/mol, from a machine-learned potential, ±1.8 kJ/mol)

CC(=O)C=CN + hydrogen chloride, Cl -> CC(=O)C=CCl + ammonia, N: ΔH 54.3 kJ/mol
  broken: C-N in CC(=O)C=CN 465.0, Cl-H in hydrogen chloride, Cl 431.1
  formed: C-Cl in CC(=O)C=CCl 393.2, N-H in ammonia, N 448.6